Computed enthalpies of isomers (isolated molecules, 298.15 K):

C9H14F2N2O2 (±0.011 eV)

isomer: enthalpy above the lowest of these (eV)
- O=[N+]([O-])[C@@H]1CNC[C@@]2(C(F)F)CCC[C@@H]12: 0.000
- O=[N+]([O-])[C@@H]1CNC[C@]2(C(F)F)CCC[C@H]12: 0.005
- O=[N+]([O-])[C@@H]1CNC[C@]2(C(F)F)CCC[C@@H]12: 0.147
- O=[N+]([O-])[C@@H]1CNC[C@@]2(C(F)F)CCC[C@H]12: 0.258

C5H11NO2S (±0.008 eV)

- CC/N=C/CS(C)(=O)=O: 0.000
- CC/N=C\CS(C)(=O)=O: 0.216

C11H18 (±0.009 eV)

- C1C[C@@H]2CCC[C@@]23CC[C@H]3C1: 0.000
- C1C[C@@H]2CCC[C@]23CC[C@@H]3C1: 0.195
- C1C[C@@H]2CCC[C@@]23CC[C@@H]3C1: 0.467
- C1C[C@@H]2CCC[C@]23CC[C@H]3C1: 1.629

C8H12F2 (±0.009 eV)

- CC/C=C(/C(F)F)C1CC1: 0.000
- CC/C=C(\C(F)F)C1CC1: 0.041

C9H15N3O4S2 (±0.012 eV)

- C[C@@H](O[C@H]1CCC[C@@H]1S(C)(=O)=O)Sc1nnno1: 0.000
- C[C@@H](O[C@@H]1CCC[C@H]1S(C)(=O)=O)Sc1nnno1: 0.005
- C[C@@H](O[C@@H]1CCC[C@@H]1S(C)(=O)=O)Sc1nnno1: 0.063
- C[C@@H](O[C@H]1CCC[C@H]1S(C)(=O)=O)Sc1nnno1: 0.155

C3H7NO2 (±0.007 eV)

- N[C@@H]1O[C@H]1CO: 0.000
- N[C@@H]1O[C@@H]1CO: 0.001

C8H11N3 (±0.02 eV)

- N=C(N)Cc1ccc(N)cc1: 0.000
- Nc1ccc([C@@H]2N[C@@H]2N)cc1: 1.176
- Nc1ccc(N2C[C@@H]2N)cc1: 1.414
- C/N=N/Cc1ccc(N)cc1: 1.549
- NC[N@@]1C[C@@H]1c1ccncc1: 1.689

C10H15NOSi (±0.01 eV)

- C[Si](C)(C)c1ccc(/C=N/O)cc1: 0.000
- C[Si](C)(C)c1ccc(/C=N\O)cc1: 0.094